## Calculated geometry (gas phase, Å, at the energy minimum)

20
C6H9BrN2O2
H -1.58 1.33 -1.12
O 2.11 1.29 1.28
O -1.23 -2.41 -0.13
C 0.25 0.33 -1.65
C -1.10 -0.09 0.41
C -1.15 0.33 -1.05
C -0.63 -1.54 0.49
C 1.14 1.09 0.57
C -0.25 0.91 1.16
Br 2.90 1.17 -1.52
H 1.00 -1.11 1.71
H -0.73 1.89 1.13
H -2.11 -0.09 0.82
H -0.11 0.66 2.22
N 0.46 -1.82 1.24
H 0.25 0.80 -2.63
N 1.19 1.07 -0.80
H 0.78 -2.77 1.27
H -1.77 -0.35 -1.63
H 0.60 -0.70 -1.77
SMILES: NC(=O)[C@@H]1CCN(Br)C(=O)C1

25
C8H13F3O
H 0.91 0.78 -1.88
H -0.82 -1.46 -0.73
H -0.13 -0.29 -2.81
H 0.84 -1.52 3.51
H 1.90 -0.41 2.61
H -1.95 2.50 -0.10
F 2.42 -1.15 -0.75
H -1.22 1.91 -2.43
F 1.21 -2.86 -0.24
H 0.35 0.16 3.26
C -1.00 0.80 0.84
C -0.03 0.21 -1.85
H -2.13 0.61 -1.69
H -0.21 2.48 -0.25
H -0.91 1.29 1.81
C 0.07 -0.83 -0.73
C 0.86 -0.69 2.81
C -1.19 1.17 -1.63
H 1.11 0.44 0.64
H -1.91 0.20 0.86
C 1.24 -1.76 -0.99
O 0.23 -1.13 1.63
C -1.10 1.85 -0.27
C 0.18 -0.14 0.63
F 1.27 -2.17 -2.27
SMILES: CO[C@@H]1CCCC[C@H]1C(F)(F)F

20
C7H7F5O
C -1.06 -1.34 1.63
C -0.38 1.94 -0.33
O 1.42 0.23 -1.64
H 0.25 2.27 -1.16
H -1.87 -2.02 1.80
H -1.93 0.22 2.97
H 0.52 -1.39 -0.65
C 0.49 -0.32 -0.76
H -2.38 0.05 0.55
C 2.19 -0.66 -2.29
F 3.02 0.01 -3.06
F 0.04 2.58 0.79
F 1.48 -1.49 -3.05
C -0.37 0.46 -0.11
F 2.90 -1.42 -1.45
H -0.09 -1.81 1.51
H -0.14 0.42 2.63
C -1.35 -0.09 0.85
C -1.09 -0.01 2.33
F -1.65 2.36 -0.57
SMILES: FC(F)/C(=C\OC(F)(F)F)C1CC1